## Electron affinities of radicals, calculated (gas phase, 298.15 K, machine-learned potential, ±0.02 eV)

| radical | anion | electron affinity (eV) |
| --- | --- | --- |
| [CH2]C(=O)NCC=CC(=O)CS | [CH2-]C(=O)NCC=CC(=O)CS | 1.991 |
| CC(=O)O[CH]C(=O)C=CCC(C)C | CC(=O)O[CH-]C(=O)C=CCC(C)C | 2.034 |
| CC(=O)O[CH]C(=O)C=CCC1CC1 | CC(=O)O[CH-]C(=O)C=CCC1CC1 | 2.077 |
| [CH2]C(=O)OCC(=O)C=CCC(C)C | [CH2-]C(=O)OCC(=O)C=CCC(C)C | 2.126 |
| [CH2]C(=O)OCC(=O)C=CCC1CC1 | [CH2-]C(=O)OCC(=O)C=CCC1CC1 | 2.202 |
| CC(=O)O[CH]C(=O)C=CCC(F)(F)F | CC(=O)O[CH-]C(=O)C=CCC(F)(F)F | 2.314 |
| CC(=O)NCC=CC(=O)[CH]S | CC(=O)NCC=CC(=O)[CH-]S | 2.349 |
| [CH2]C(=O)OCC(=O)C=CCBr | [CH2-]C(=O)OCC(=O)C=CCBr | 2.365 |
| CC(=O)O[CH]C(=O)C=CCBr | CC(=O)O[CH-]C(=O)C=CCBr | 2.380 |
| [CH2]C(=O)OCC(=O)C=CCC(F)(F)F | [CH2-]C(=O)OCC(=O)C=CCC(F)(F)F | 2.381 |
| CC(=O)OCC(=O)C=C[CH]C(N)=O | CC(=O)OCC(=O)C=C[CH-]C(N)=O | 2.572 |
| CC(=O)O[CH]C(=O)C=CCC(N)=O | CC(=O)O[CH-]C(=O)C=CCC(N)=O | 2.572 |
| [CH2]C(=O)OCC(=O)C=CCC(N)=O | [CH2-]C(=O)OCC(=O)C=CCC(N)=O | 2.716 |
| CC(=O)NCC=CC(=O)C[S] | CC(=O)NCC=CC(=O)C[S-] | 2.881 |
| CC(=O)[N]CC=CC(=O)CS | CC(=O)[N-]CC=CC(=O)CS | 3.175 |
| CC(=O)OCC(=O)C=CCC([NH])=O | CC(=O)OCC(=O)C=CCC([NH-])=O | 3.490 |